Bond dissociation enthalpies (computed, gas phase, 298.15 K, ±2 kJ/mol)

[N-]=[N+]=NC(=O)Cc1ccncc1

bond  radicals formed                     bond dissociation enthalpy (kJ/mol)
C-N   [N]=[N+]=[N-] + O=[C]Cc1ccncc1      327.2
C-C   [N-]=[N+]=N[C]=O + [CH2]c1ccncc1    323.8
C-C   [CH2]C(=O)N=[N+]=[N-] + [c]1ccncc1  404.4
C-H   [N-]=[N+]=NC(=O)[CH]c1ccncc1 + [H]  364.7
C-H   [N-]=[N+]=NC(=O)Cc1[c]cncc1 + [H]   475.5
C-H   [N-]=[N+]=NC(=O)Cc1c[c]ncc1 + [H]   449.5

C#CC(C=C)OC=CCN

bond  radicals formed             bond dissociation enthalpy (kJ/mol)
C-C   [C]#C + C=C[CH]OC=CCN       437.3
C-C   C#C[CH]OC=CCN + [CH]=C      361.3
C-O   C#C[CH]C=C + NCC=C[O]       161.2
C-O   C#CC([O])C=C + [CH]=CCN     423.0
C-C   [CH]=COC(C#C)C=C + [CH2]N   394.2
C-N   C#CC(C=C)OC=C[CH2] + [NH2]  291.8
C-H   [C]#CC(C=C)OC=CCN + [H]     557.9
C-H   C#C[C](C=C)OC=CCN + [H]     313.3
C-H   C#CC([C]=C)OC=CCN + [H]     463.2
C-H   [CH]=CC(C#C)OC=CCN + [H]    467.3
C-H   C#CC(C=C)O[C]=CCN + [H]     455.0
C-H   C#CC(C=C)OC=[C]CN + [H]     459.2
C-H   C#CC(C=C)OC=C[CH]N + [H]    333.4
N-H   C#CC(C=C)OC=CC[NH] + [H]    421.1

Oc1ccccc1Cl

bond  radicals formed      bond dissociation enthalpy (kJ/mol)
C-O   [OH] + Clc1[c]cccc1  479.1
C-Cl  Oc1[c]cccc1 + [Cl]   413.4
O-H   [O]c1ccccc1Cl + [H]  375.2
C-H   Oc1[c]cccc1Cl + [H]  480.6
C-H   Oc1c[c]ccc1Cl + [H]  473.8
C-H   Oc1cc[c]cc1Cl + [H]  476.4
C-H   Oc1ccc[c]c1Cl + [H]  477.8

C1CC2CSOC2CN1

bond  radicals formed         bond dissociation enthalpy (kJ/mol)
C-H   [CH]1CC2CSOC2CN1 + [H]  392.3
C-H   [CH]1CNCC2OSCC12 + [H]  418.6
C-H   C1C[C]2CSOC2CN1 + [H]   410.2
C-H   [CH]1SOC2CNCCC12 + [H]  380.9
C-H   C1CC2CSO[C]2CN1 + [H]   400.4
C-H   [CH]1NCCC2CSOC12 + [H]  380.5
N-H   C1CC2CSOC2C[N]1 + [H]   405.8

CSCC=NC[N+](=O)[O-]

bond  radicals formed                bond dissociation enthalpy (kJ/mol)
C-S   [CH3] + O=[N+]([O-])CN=CC[S]   319.4
C-S   C[S] + [CH2]C=NC[N+](=O)[O-]   268.8
C-C   [CH2]SC + [CH]=NC[N+](=O)[O-]  361.9
C-N   CSCC=[N] + [CH2][N+](=O)[O-]   313.2
C-H   [CH2]SCC=NC[N+](=O)[O-] + [H]  398.2
C-H   CS[CH]C=NC[N+](=O)[O-] + [H]   350.3
C-H   CSC[C]=NC[N+](=O)[O-] + [H]    416.1
C-H   CSCC=N[CH][N+](=O)[O-] + [H]   364.6
C-N   [CH2]N=CCSC + O=[N+][O-]       202.0

BrC1CCC(Br)CC1

bond  radicals formed          bond dissociation enthalpy (kJ/mol)
C-Br  [Br] + BrC1CC[CH]CC1     302.5
C-H   Br[C]1CCC(Br)CC1 + [H]   409.9
C-H   BrC1[CH]CC(Br)CC1 + [H]  404.7

CP(C)C(=S)Cc1ccc(Cl)cc1

bond  radicals formed                    bond dissociation enthalpy (kJ/mol)
C-P   [CH3] + C[P]C(=S)Cc1ccc(Cl)cc1     292.0
C-P   C[P]C + S=[C]Cc1ccc(Cl)cc1         290.4
C-C   CP(C)[C]=S + [CH2]c1ccc(Cl)cc1     273.9
C-C   [CH2]C(=S)P(C)C + Clc1cc[c]cc1     360.4
C-Cl  CP(C)C(=S)Cc1cc[c]cc1 + [Cl]       406.3
C-H   [CH2]P(C)C(=S)Cc1ccc(Cl)cc1 + [H]  406.1
C-H   CP(C)C(=S)[CH]c1ccc(Cl)cc1 + [H]   327.9
C-H   CP(C)C(=S)Cc1[c]cc(Cl)cc1 + [H]    471.4
C-H   CP(C)C(=S)Cc1c[c]c(Cl)cc1 + [H]    478.6

N#Cc1c[nH]c2cc(C(=O)O)ccc12

bond  radicals formed                      bond dissociation enthalpy (kJ/mol)
C-C   [C]#N + O=C(O)c1ccc2[c]c[nH]c2c1     595.5
C-C   N#Cc1c[nH]c2c[c]ccc12 + O=[C]O       450.9
C-O   N#Cc1c[nH]c2cc([C]=O)ccc12 + [OH]    458.8
C-H   N#Cc1[c][nH]c2cc(C(=O)O)ccc12 + [H]  505.3
N-H   N#CC1=C[N]c2cc(C(=O)O)ccc21 + [H]    396.1
C-H   N#Cc1c[nH]c2[c]c(C(=O)O)ccc12 + [H]  482.4
O-H   N#Cc1c[nH]c2cc(C([O])=O)ccc12 + [H]  459.0
C-H   N#Cc1c[nH]c2cc(C(=O)O)[c]cc12 + [H]  479.0
C-H   N#Cc1c[nH]c2cc(C(=O)O)c[c]c12 + [H]  480.1